**Computed electron affinities of radicals (isolated molecules, 298.15 K, machine-learned potential, ±0.5 kcal/mol)**

radical: anion; electron affinity (kcal/mol)
CCc1ccc([O])nc1: CCc1ccc([O-])nc1; 59.6